Computed conformers of CC(C)(C)c1oc(O)nc1C(=O)c1nc(CO)cc2nn[nH]c12 (gas phase, atoms numbered as in the SMILES, hydrogens last, ±0.1 kcal/mol)

| conformer | shape | energy above the lowest (kcal/mol) |
| --- | --- | --- |
| 1 | C1-C2-C5-O6 -107°; O6-C7-O8-H33 -179°; N9-C10-C11-O12 152°; C10-C11-C13-N14 -10°; N14-C15-C16-O17 26°; hydrogen bond O17-H···N14 2.01 Å | 0.00 |
| 2 | C1-C2-C5-O6 -170°; O6-C7-O8-H33 178°; N9-C10-C11-O12 -132°; C10-C11-C13-N14 10°; N14-C15-C16-O17 -27°; hydrogen bond O17-H···N14 2.04 Å | 0.74 |
| 3 | C1-C2-C5-O6 -63°; O6-C7-O8-H33 -179°; N9-C10-C11-O12 -67°; C10-C11-C13-N14 -2°; N14-C15-C16-O17 17°; hydrogen bond O17-H···N14 2.03 Å | 1.77 |